Conformers, computed (gas phase, atoms numbered as in the SMILES, hydrogens last, machine-learned potential, ±0.1 kcal/mol):

**C[P@](CC(F)F)n1cnc(/C(Br)=C/[C@@H]2CCCS2)n1**

conformer,shape,ΔE (kcal/mol)
1,C1-P2-C3-C4 -34°; P2-C3-C4-F5 71°; C1-P2-N7-C8 -127°; N9-C10-C11-Br12 -177°; C11-C13-C14-C15 -124°,0.00
2,C1-P2-C3-C4 -166°; P2-C3-C4-F5 -175°; C1-P2-N7-C8 -130°; N9-C10-C11-Br12 180°; C11-C13-C14-C15 -135°,0.18
3,C1-P2-C3-C4 174°; P2-C3-C4-F5 62°; C1-P2-N7-C8 -138°; N9-C10-C11-Br12 176°; C11-C13-C14-C15 -134°,0.36
4,C1-P2-C3-C4 91°; P2-C3-C4-F5 -60°; C1-P2-N7-C8 -128°; N9-C10-C11-Br12 -179°; C11-C13-C14-C15 -122°,0.41
5,C1-P2-C3-C4 59°; P2-C3-C4-F5 50°; C1-P2-N7-C8 -130°; N9-C10-C11-Br12 -179°; C11-C13-C14-C15 -124°,1.16

**C[P@](CC(F)F)n1cnc(/C(Br)=C\[C@H]2CCCS2)n1**

conformer,shape,ΔE (kcal/mol)
1,C1-P2-C3-C4 -163°; P2-C3-C4-F5 -173°; C1-P2-N7-C8 -131°; N9-C10-C11-Br12 159°; C11-C13-C14-C15 115°,0.00
2,C1-P2-C3-C4 89°; P2-C3-C4-F5 62°; C1-P2-N7-C8 -130°; N9-C10-C11-Br12 157°; C11-C13-C14-C15 114°,0.57
3,C1-P2-C3-C4 86°; P2-C3-C4-F5 -57°; C1-P2-N7-C8 -127°; N9-C10-C11-Br12 160°; C11-C13-C14-C15 105°,0.60
4,C1-P2-C3-C4 -45°; P2-C3-C4-F5 68°; C1-P2-N7-C8 -131°; N9-C10-C11-Br12 -36°; C11-C13-C14-C15 108°,0.67

**CS[C@H](c1ccns1)c1cc([N+](=O)[O-])ccc1C**

conformer,shape,ΔE (kcal/mol)
1,C1-S2-C3-C4 -65°; S2-C3-C4-C5 -32°; S2-C3-C9-C10 92°; C10-C11-N12-O13 178°,0.00
2,C1-S2-C3-C4 70°; S2-C3-C4-C5 13°; S2-C3-C9-C10 93°; C10-C11-N12-O13 179°,0.49
3,C1-S2-C3-C4 -161°; S2-C3-C4-C5 -159°; S2-C3-C9-C10 -110°; C10-C11-N12-O13 -179°,0.55
4,C1-S2-C3-C4 -178°; S2-C3-C4-C5 -47°; S2-C3-C9-C10 49°; C10-C11-N12-O13 -179°,1.29
5,C1-S2-C3-C4 -55°; S2-C3-C4-C5 121°; S2-C3-C9-C10 43°; C10-C11-N12-O13 -178°,1.36